Bonds broken and formed (computed, gas phase, 298.15 K, bond dissociation enthalpies in kJ/mol, from a machine-learned potential, ±2 kJ/mol):

Cc1ccc(C=NCc2ccncc2)cc1 + F → FCc1ccncc1 + Cc1ccc(C=N)cc1
Broken: C-N in Cc1ccc(C=NCc2ccncc2)cc1 273.1, F-H in F 570.3
Formed: C-F in FCc1ccncc1 416.4, N-H in Cc1ccc(C=N)cc1 382.1
ΔH = 843.4 - 798.5 = 44.9 kJ/mol

ClC=NCCc1ccccc1 + ClCl → Cl + ClC=NCCc1cccc(Cl)c1
Broken: H-C in ClC=NCCc1ccccc1 471.0, Cl-Cl in ClCl 242.0
Formed: H-Cl in Cl 431.1, C-Cl in ClC=NCCc1cccc(Cl)c1 403.5
ΔH = 713.0 - 834.6 = -121.6 kJ/mol

ClCC=NCCl + O → OCC=NCCl + Cl
Broken: C-Cl in ClCC=NCCl 287.6, O-H in O 496.4
Formed: C-O in OCC=NCCl 342.0, Cl-H in Cl 431.1
ΔH = 784.0 - 773.1 = 10.9 kJ/mol

ClCN=CBr + [H][H] → CCl + N=CBr
Broken: C-N in ClCN=CBr 313.0, H-H in [H][H] 435.4
Formed: C-H in CCl 414.8, N-H in N=CBr 391.3
ΔH = 748.4 - 806.1 = -57.7 kJ/mol